**Calculated tautomeric equilibria (gas phase, 298.15 K, ±0.02 eV)**

tautomer A: tautomer B, ΔH (A to B) (eV), ΔG (A to B) (eV)
- C=Cc1cccc2ccc(S)cc12: C=Cc1cccc2c1CC(=S)C=C2, 0.659, 0.664
- C=Cc1cccc2ccc(S)cc12: CC=c1cccc2c1=CC(=S)C=C2, 0.958, 0.938